Computed enthalpies of isomers (isolated molecules, 298.15 K):

C6H7F3O5 (±0.6 kcal/mol):

| isomer | relative enthalpy (kcal/mol) |
| --- | --- |
| O=C(O)CCOC(=O)OCC(F)(F)F | 0.0 |
| CC(=O)O[C@H](COC(F)(F)F)C(=O)O | 1.5 |
| COC(=O)COC(=O)[C@H](O)C(F)(F)F | 16.4 |
| COC(=O)CC(=O)[C@H](O)OC(F)(F)F | 18.0 |
| CC(=O)O[C@H](O)C(=O)COC(F)(F)F | 18.8 |
| COCC(=O)OC(=O)COC(F)(F)F | 30.8 |

C6H8FNO3 (±0.2 kcal/mol):

| isomer | relative enthalpy (kcal/mol) |
| --- | --- |
| O=C1NC(=O)[C@H](CF)[C@H]1CO | 0.0 |
| O=C1NC(=O)[C@@H](CF)[C@H]1CO | 1.9 |

C6H11NO (±0.18 kcal/mol):

| isomer | relative enthalpy (kcal/mol) |
| --- | --- |
| O/N=C/CC1CCC1 | 0.0 |
| O/N=C\CC1CCC1 | 0.6 |

C7H14FP (±0.4 kcal/mol):

| isomer | relative enthalpy (kcal/mol) |
| --- | --- |
| CP(C)[C@H]1CC[C@H](F)C1 | 0.0 |
| C=CCC[C@H](F)P(C)C | 19.0 |
| CP(C)[C@H](F)CC1CC1 | 24.5 |

C9H12O5 (±0.2 kcal/mol):

| isomer | relative enthalpy (kcal/mol) |
| --- | --- |
| COC(=O)C(=O)/C=C/[C@H](O)CC(C)=O | 0.0 |
| COC(=O)C(=O)/C=C\[C@H](O)CC(C)=O | 1.4 |

C9H17ClN2O (±0.2 kcal/mol):

| isomer | relative enthalpy (kcal/mol) |
| --- | --- |
| C[C@@](CC=O)([C@H]1CCCN1)[C@H](N)Cl | 0.0 |
| C[C@](CC=O)([C@H]1CCCN1)[C@H](N)Cl | 1.5 |
| C[C@](CC=O)([C@H](N)Cl)[C@@H]1CCCN1 | 2.2 |
| C[C@](CC=O)([C@@H](N)Cl)[C@H]1CCCN1 | 2.9 |